Reaction enthalpies from bond strengths (calculated, isolated molecules, 298.15 K, bond dissociation enthalpies in kcal/mol, from a machine-learned potential, ±0.5 kcal/mol)

CP(C)c1ccon1 + ClCl → Cl + CP(CCl)c1ccon1: ΔH -26.9 kcal/mol
  broken: H-C in CP(C)c1ccon1 98.2, Cl-Cl in ClCl 57.8
  formed: H-Cl in Cl 103.0, C-Cl in CP(CCl)c1ccon1 79.9

CS(=O)(=O)c1cc(Br)on1 + Cl → O=S(=O)(CCl)c1cc(Br)on1 + [H][H]: ΔH 22.4 kcal/mol
  broken: C-H in CS(=O)(=O)c1cc(Br)on1 105.3, Cl-H in Cl 103.0
  formed: C-Cl in O=S(=O)(CCl)c1cc(Br)on1 81.8, H-H in [H][H] 104.1

CS(=O)(=O)c1cc(C(N)=O)no1 + OO → CS(=O)(=O)c1cc(O)no1 + NC(=O)O: ΔH -70.8 kcal/mol
  broken: C-C in CS(=O)(=O)c1cc(C(N)=O)no1 106.0, O-O in OO 50.1
  formed: C-O in CS(=O)(=O)c1cc(O)no1 117.7, C-O in NC(=O)O 109.2